Vibrations (computed, gas phase, harmonic)

**C[C@H]1CCCCCC[C@H]1[C@H](C[C@]1(O)N[C@@H]2CC[C@@H]2N1)C(F)(F)F, C17H29F3N2O**

Vibrational wavenumbers, cm⁻¹: 14, 29, 42, 61, 75, 90, 108, 127, 141, 153, 179, 201, 222, 235, 242, 261, 281, 287, 289, 303, 311, 328, 337, 378, 388, 396, 425, 440, 452, 486, 498, 520, 534, 553, 596, 616, 641, 653, 666, 689, 728, 749, 771, 778, 782, 797, 832, 868, 879, 887, 892, 905, 916, 930, 934, 946, 948, 969, 996, 1015, 1027, 1045, 1048, 1054, 1066, 1072, 1102, 1107, 1114, 1115, 1123, 1134, 1144, 1160, 1174, 1178, 1187, 1192, 1198, 1215, 1229, 1242, 1253, 1261, 1268, 1269, 1280, 1283, 1296, 1300, 1312, 1322, 1328, 1341, 1353, 1358, 1366, 1370, 1372, 1382, 1391, 1394, 1396, 1404, 1414, 1419, 1432, 1438, 1458, 1469, 1472, 1480, 1487, 1489, 1497, 1497, 1505, 1510, 1513, 1515, 1522, 3005, 3013, 3020, 3021, 3024, 3029, 3040, 3040, 3053, 3053, 3057, 3061, 3063, 3066, 3071, 3072, 3079, 3081, 3089, 3094, 3100, 3115, 3131, 3133, 3145, 3167, 3559, 3584, 3802
Zero-point energy: 1202 kJ/mol
Entropy at 298.15 K (vibrations below 60 cm^-1 counted as 60): 639.3 J/(mol K)
Rotational constants (GHz): 0.372, 0.186, 0.149

**C[C@H]1CCCCCC[C@H]1[C@H](C[C@@]1(O)N[C@@H]2CC[C@@H]2N1)C(F)(F)F, C17H29F3N2O**

Vibrational wavenumbers, cm⁻¹: 29, 37, 43, 57, 77, 90, 100, 133, 143, 149, 170, 205, 212, 223, 238, 258, 279, 286, 308, 314, 334, 350, 356, 367, 374, 406, 434, 456, 468, 494, 511, 524, 537, 568, 576, 618, 638, 662, 701, 717, 732, 758, 772, 795, 801, 826, 835, 853, 862, 884, 894, 900, 919, 940, 940, 962, 963, 973, 978, 1008, 1023, 1034, 1049, 1064, 1087, 1091, 1101, 1102, 1128, 1132, 1133, 1139, 1150, 1158, 1168, 1176, 1184, 1202, 1206, 1223, 1239, 1243, 1258, 1260, 1262, 1270, 1276, 1281, 1288, 1292, 1302, 1316, 1324, 1341, 1346, 1352, 1364, 1378, 1380, 1383, 1389, 1395, 1400, 1400, 1407, 1410, 1419, 1421, 1428, 1477, 1484, 1486, 1492, 1492, 1495, 1499, 1499, 1506, 1509, 1516, 1529, 3011, 3013, 3017, 3019, 3024, 3035, 3043, 3046, 3058, 3060, 3061, 3062, 3066, 3067, 3069, 3070, 3070, 3075, 3082, 3083, 3098, 3102, 3121, 3132, 3136, 3137, 3499, 3530, 3847
Zero-point energy: 1202 kJ/mol
Entropy at 298.15 K (vibrations below 60 cm^-1 counted as 60): 637.9 J/(mol K)
Rotational constants (GHz): 0.347, 0.193, 0.148

**C[C@H]1CCCCCC[C@H]1NC(=O)Nc1conn1, C12H20N4O2**

Vibrational wavenumbers, cm⁻¹: 25, 38, 48, 75, 96, 108, 136, 148, 199, 206, 223, 243, 283, 301, 312, 326, 337, 345, 368, 383, 424, 432, 463, 523, 570, 618, 632, 707, 734, 742, 762, 771, 789, 802, 805, 812, 829, 860, 899, 947, 951, 982, 992, 1002, 1033, 1047, 1052, 1071, 1082, 1113, 1122, 1129, 1150, 1154, 1169, 1187, 1212, 1231, 1258, 1274, 1283, 1309, 1316, 1323, 1336, 1345, 1365, 1371, 1385, 1394, 1398, 1404, 1405, 1414, 1421, 1425, 1484, 1489, 1495, 1497, 1506, 1508, 1514, 1529, 1532, 1575, 1675, 1758, 3018, 3022, 3027, 3036, 3037, 3042, 3048, 3052, 3057, 3061, 3070, 3075, 3083, 3092, 3105, 3109, 3120, 3336, 3628, 3646
Zero-point energy: 859 kJ/mol
Entropy at 298.15 K (vibrations below 60 cm^-1 counted as 60): 555.9 J/(mol K)
Rotational constants (GHz): 1.138, 0.163, 0.160